Geometry (computed, gas phase, Å, at the energy minimum):

COC(=O)[C@@H]1CNCCC[C@@H]1P(C)C, C10H20NO2P:

Rotational constants (GHz): 0.711, 0.545, 0.375

34
COC(=O)[C@@H]1CNCCC[C@@H]1P(C)C C10H20NO2P
H -0.93 -3.98 0.88
H -3.22 1.04 -0.01
C 1.27 -1.49 1.08
H 3.20 3.48 -0.34
H -2.96 0.78 -1.74
H 1.78 -1.93 0.22
H 0.27 -1.29 -1.55
N 0.15 -2.32 1.51
H -1.47 3.59 0.67
H 2.59 2.56 -1.74
C -2.75 1.44 -0.91
C 3.05 2.49 -0.76
C -0.54 -0.02 0.01
O 2.17 1.82 0.15
H 3.99 1.96 -0.84
C -1.29 -2.40 -0.51
H -1.55 -3.07 -1.34
H 0.45 -3.61 -0.15
H 1.99 -1.42 1.89
H -1.28 -0.22 0.79
H -3.19 2.41 -1.13
C -0.70 -1.11 -1.07
C 1.89 0.55 -0.20
P -0.94 1.66 -0.69
C 0.84 -0.06 0.70
H -1.55 2.12 1.65
O 2.41 -0.01 -1.13
C -0.37 -3.16 0.43
H 0.77 0.55 1.60
H 0.46 -2.92 2.26
H -2.22 -2.16 0.01
H -1.36 -0.75 -1.87
H 0.02 2.83 1.22
C -0.99 2.63 0.87

COC(=O)[C@@H]1CNN[C@@H]1OCC(=O)c1cccnc1, C12H15N3O4:

Rotational constants (GHz): 0.519, 0.312, 0.223

34
COC(=O)[C@@H]1CNN[C@@H]1OCC(=O)c1cccnc1 C12H15N3O4
H -3.33 -0.27 0.38
C -2.65 -0.71 -1.49
H -3.28 -0.94 -2.35
O -0.59 -0.90 0.62
C -0.09 -0.98 -2.02
C -0.23 -1.22 1.95
H -2.41 0.34 -1.51
C 1.21 0.96 1.91
C 0.32 0.01 2.64
H -1.54 -2.49 -2.07
N -2.60 -2.08 0.45
H -0.71 -2.91 0.13
O 0.05 0.20 3.81
H 3.51 3.36 0.06
H 2.52 4.06 2.23
N -3.36 -1.07 -0.23
C 1.83 0.65 0.70
C -1.38 -1.57 -1.50
C 2.30 3.09 1.82
H 1.00 2.45 3.43
C 1.47 2.20 2.48
O 0.96 -1.58 -1.98
H -1.09 -1.56 2.52
C 2.86 2.69 0.61
O -0.23 0.25 -2.51
C 0.99 0.83 -3.02
C -1.24 -1.97 -0.03
H 1.40 0.19 -3.80
H 1.71 0.95 -2.22
H 0.70 1.79 -3.43
H 0.54 -2.00 1.96
H -2.99 -2.98 0.19
H 1.67 -0.30 0.21
N 2.64 1.50 0.05

COC(=O)[C@@H]1CNc2ccnnc21, C8H9N3O2:

Rotational constants (GHz): 1.497, 0.611, 0.472

22
COC(=O)[C@@H]1CNc2ccnnc21 C8H9N3O2
N -0.36 0.97 2.17
H -0.74 2.16 0.45
H -0.13 1.74 2.78
H -2.18 1.45 1.22
C 0.64 0.10 1.82
N 1.11 -1.40 -0.01
H -1.53 -1.30 -4.03
C 0.36 -0.50 0.58
C -0.86 0.40 -1.40
N 2.24 -1.80 0.60
C -1.14 1.28 0.96
H -0.10 -0.26 -3.80
C 2.55 -1.26 1.78
C -1.15 -0.40 -3.57
C 1.80 -0.30 2.46
H 2.12 0.09 3.41
C -0.94 0.05 0.06
O -0.41 1.43 -1.84
H -1.71 0.47 -3.90
O -1.31 -0.60 -2.16
H -1.73 -0.69 0.21
H 3.47 -1.63 2.20